Computed dissociation curves (isolated molecules, molecules kept rigid in the shapes that they have in contact, zero with the same shapes far apart, from a machine-learned potential, ±0.4 kJ/mol)

**C=C/C=N/S and OC=O, C···H**

distance (Å): interaction energy (kJ/mol)
- 2.00: -11
- 2.20: -18
- 2.40: -20
- 2.60: -19
- 2.80: -17
- 3.10: -13
- 3.40: -10
- 3.90: -6
- 4.40: -4
- 5.40: -2
- 6.40: -1
- 8.40: 0

**FC(F)C1=CC1 and CC#N (acetonitrile), C···C**

- 2.97: -9
- 3.17: -18
- 3.37: -19
- 3.57: -18
- 3.77: -16
- 4.07: -13
- 4.37: -10
- 4.87: -7
- 5.37: -4
- 6.37: -2
- 7.37: -1
- 9.37: -1

**C=C (ethylene) and CC=O (acetaldehyde), C···C**

- 3.08: -4
- 3.28: -8
- 3.48: -9
- 3.68: -9
- 3.88: -8
- 4.18: -6
- 4.48: -4
- 4.98: -3
- 5.48: -2
- 6.48: -1
- 7.48: 0
- 9.48: 0

**c1cocn1 and Clc1ccccc1 (chlorobenzene), C···Cl**

- 3.26: -8
- 3.46: -15
- 3.66: -17
- 3.86: -16
- 4.06: -14
- 4.36: -11
- 4.66: -8
- 5.16: -5
- 5.66: -3
- 6.66: -1
- 7.66: -1
- 9.66: 0

**CO[SiH2]C1CC1 and N#Cc1ccccc1 (benzonitrile), Si···C**

- 3.21: -9
- 3.41: -17
- 3.61: -19
- 3.81: -18
- 4.01: -16
- 4.31: -12
- 4.61: -9
- 5.11: -6
- 5.61: -4
- 6.61: -2
- 7.61: -1
- 9.61: 0

**C/C=C/C1CC1 and CBr (bromomethane), C···Br**

- 3.45: -7
- 3.65: -12
- 3.85: -13
- 4.05: -13
- 4.25: -11
- 4.55: -9
- 4.85: -6
- 5.35: -4
- 5.85: -2
- 6.85: -1
- 7.85: 0
- 9.85: 0